# Conformers of C#CCCCCC(N)=O, computed (gas phase, atoms numbered as in the SMILES, hydrogens last, ±0.1 kcal/mol)

| conformer | shape | ΔE (kcal/mol) |
| --- | --- | --- |
| 1 | C2-C3-C4-C5 -63°; C3-C4-C5-C6 -179°; C4-C5-C6-C7 68°; C5-C6-C7-N8 -154°; C6-C7-N8-H19 -171° | 0.00 |
| 2 | C2-C3-C4-C5 56°; C3-C4-C5-C6 56°; C4-C5-C6-C7 53°; C5-C6-C7-N8 81°; C6-C7-N8-H19 179° | 0.32 |
| 3 | C2-C3-C4-C5 -178°; C3-C4-C5-C6 -177°; C4-C5-C6-C7 68°; C5-C6-C7-N8 -150°; C6-C7-N8-H19 -178° | 0.39 |
| 4 | C2-C3-C4-C5 -180°; C3-C4-C5-C6 -180°; C4-C5-C6-C7 180°; C5-C6-C7-N8 -180°; C6-C7-N8-H19 -8° | 0.89 |